**Deprotonation enthalpy by substituent (calculated, gas phase, 298.15 K, machine-learned potential, ±0.03 eV)**

| substituent | molecule | product | deprotonation enthalpy (eV) |
| --- | --- | --- | --- |
| nitro | O=C(NC(CO)[N+](=O)[O-])c1ccccc1 | O=C(N[C-](CO)[N+](=O)[O-])c1ccccc1 | 14.631 |
| formyl | O=CC(CO)NC(=O)c1ccccc1 | O=C[C-](CO)NC(=O)c1ccccc1 | 14.792 |
| acetyl | CC(=O)C(CO)NC(=O)c1ccccc1 | CC(=O)[C-](CO)NC(=O)c1ccccc1 | 14.981 |
| carboxy | O=C(NC(CO)C(=O)O)c1ccccc1 | O=C(N[C-](CO)C(=O)O)c1ccccc1 | 15.216 |
| methoxycarbonyl | COC(=O)C(CO)NC(=O)c1ccccc1 | COC(=O)[C-](CO)NC(=O)c1ccccc1 | 15.229 |
| cyano | N#CC(CO)NC(=O)c1ccccc1 | N#C[C-](CO)NC(=O)c1ccccc1 | 15.342 |
| methylsulfonyl | CS(=O)(=O)C(CO)NC(=O)c1ccccc1 | CS(=O)(=O)[C-](CO)NC(=O)c1ccccc1 | 15.362 |
| carbamoyl | NC(=O)C(CO)NC(=O)c1ccccc1 | NC(=O)[C-](CO)NC(=O)c1ccccc1 | 15.490 |